## Calculated bond strengths of CN(C)c1cccc(OCN)c1 (gas phase, 298.15 K, ±0.5 kcal/mol)

| bond | radicals formed | bond dissociation enthalpy (kcal/mol) |
| --- | --- | --- |
| C-H | CN(C)c1cc[c]c(OCN)c1 + hydrogen atom, [H] | 112.6 |
| C-H | CN(C)c1[c]ccc(OCN)c1 + hydrogen atom, [H] | 112.2 |
| C-H | CN(C)c1c[c]cc(OCN)c1 + hydrogen atom, [H] | 112.1 |
| C-H | CN(C)c1[c]c(OCN)ccc1 + hydrogen atom, [H] | 110.4 |
| N-H | CN(C)c1cccc(OC[NH])c1 + hydrogen atom, [H] | 102.5 |
| C-O | CN(C)c1c[c]ccc1 + NC[O] | 101.1 |
| C-H | CN(C)c1cccc(O[CH]N)c1 + hydrogen atom, [H] | 95.5 |
| C-N | C[N]C + NCOc1c[c]ccc1 | 94.4 |
| C-H | [CH2]N(C)c1cccc(OCN)c1 + hydrogen atom, [H] | 90.2 |
| C-N | [CH2]Oc1cccc(N(C)C)c1 + amino radical, [NH2] | 89.0 |
| C-N | methyl radical, [CH3] + C[N]c1cccc(OCN)c1 | 69.6 |
| C-O | CN(C)c1cccc([O])c1 + [CH2]N | 64.3 |